Enthalpies of isomers of C9H15NOS (computed, gas phase, 298.15 K, ±0.5 kcal/mol):

| isomer | relative enthalpy (kcal/mol) |
| --- | --- |
| CC(=O)N[C@H]1CC[C@@H]2CC[C@@H]2S1 | 21.4 |
| C1C[C@H]2[C@H]3SCC[C@H]3OC[C@@H]2N1 | 28.3 |
| C=C[C@H](S/C=C/N(C)C)C(C)=O | 55.3 |
| CC(C)(C)COC(=S)CCC#N | 25.5 |
| CC(=O)N[C@]12CCC[C@H]1CCS2 | 0.0 |
| C=C[C@H]1CSCC[C@@H]1NC(C)=O | 15.2 |